Bonds broken and formed, computed (gas phase, 298.15 K, bond dissociation enthalpies in kcal/mol, ±0.6 kcal/mol)

O=S(=O)(NCO)c1cccc(Br)c1 + chlorine (ClCl) -> hydrogen chloride (Cl) + O=S(=O)(NCO)c1ccc(Cl)c(Br)c1
Broken: H-C in O=S(=O)(NCO)c1cccc(Br)c1 114.5, Cl-Cl in chlorine (ClCl) 57.8
Formed: H-Cl in hydrogen chloride (Cl) 103.0, C-Cl in O=S(=O)(NCO)c1ccc(Cl)c(Br)c1 96.0
ΔH = 172.3 - 199.0 = -26.7 kcal/mol